**Tautomeric equilibria (calculated, gas phase, 298.15 K, ±0.3 to 0.6 kcal/mol)**

tautomer A,tautomer B,ΔH (A to B) (kcal/mol),ΔG (A to B) (kcal/mol),B at equilibrium (%)
COC(Cl)CC=C(O)O,COC(Cl)CCC(=O)O,-23.6,-24.0,>99
C=C(O)NC1CC(=O)N(CO)C1,CC(=O)NC1CC(=O)N(CO)C1,-24.0,-25.0,>99
CC(=O)NC1C=C(O)N(CO)C1,CC(=O)NC1CC(=O)N(CO)C1,-24.2,-24.9,>99
C=C(O)NC1C=C(O)N(CO)C1,CC(=O)NC1CC(=O)N(CO)C1,-50.2,-51.6,>99
CC(O)=NC1C=C(O)N(CO)C1,CC(=O)NC1CC(=O)N(CO)C1,-39.0,-40.2,>99
N=C(O)c1ccon1,NC(=O)c1ccon1,-12.8,-13.5,>99
NC1=NN=CC1,Nc1cc[nH]n1,-15.2,-15.2,>99
Nc1ccn[nH]1,Nc1cc[nH]n1,-2.6,-2.2,98
N=C1CC=NN1,Nc1cc[nH]n1,-15.3,-15.1,>99
N=c1cc[nH][nH]1,Nc1cc[nH]n1,-22.0,-22.4,>99
CP(C)c1[nH]cnc1N,CP(C)c1nc[nH]c1N,1.8,1.9,4
CN(C)C1=CC(=C(O)O)N=N1,CN(C)c1cc(C(=O)O)n[nH]1,-28.2,-28.5,>99
CN(C)C1=CC(C(=O)O)N=N1,CN(C)c1cc(C(=O)O)n[nH]1,-26.5,-26.4,>99
CN(C)c1cc(C(=O)O)[nH]n1,CN(C)c1cc(C(=O)O)n[nH]1,2.7,2.8,<1
C=C(O)Nc1cccc(CCBr)c1,CC(=O)Nc1cccc(CCBr)c1,-24.2,-24.8,>99
CC(O)=Nc1cccc(CCBr)c1,CC(=O)Nc1cccc(CCBr)c1,-9.8,-11.1,>99
N=C(O)c1cocn1,NC(=O)c1cocn1,-12.5,-12.9,>99
C=C(O)c1cnccc1Br,CC(=O)c1cnccc1Br,-10.5,-10.4,>99
CSc1nc2cc(N(C)C)ccc2[nH]1,CSc1nc2ccc(N(C)C)cc2[nH]1,-0.6,-0.3,61
N=C(S)NCN,NCNC(N)=S,-11.0,-10.4,>99
NCN=C(N)S,NCNC(N)=S,-12.0,-12.0,>99
Cc1ccnc(O)c1,Cc1cc[nH]c(=O)c1,0.3,0.6,28